Tautomeric equilibria (computed, isolated molecules, 298.15 K, ±2 kJ/mol)

tautomer A	tautomer B	ΔH (A to B) (kJ/mol)	ΔG (A to B) (kJ/mol)
Cc1ccc(CC=NO)cc1	Cc1ccc(CCN=O)cc1	64	63